Conformers, computed (isolated molecules, atoms numbered as in the SMILES, hydrogens last, machine-learned potential, ±0.1 kcal/mol)

CC[C@H]1Cc2nc[nH]c2C[C@](Cl)(OC(F)(F)F)N1:

conformer: shape | energy above the lowest (kcal/mol)
- 1: C1-C2-C3-C4 173°; C10-C11-O13-C14 165°; C11-O13-C14-F15 153° | 0.00
- 2: C1-C2-C3-C4 64°; C10-C11-O13-C14 168°; C11-O13-C14-F15 34° | 0.05
- 3: C1-C2-C3-C4 63°; C10-C11-O13-C14 41°; C11-O13-C14-F15 -75° | 0.75
- 4: C1-C2-C3-C4 170°; C10-C11-O13-C14 166°; C11-O13-C14-F15 32° | 0.99
- 5: C1-C2-C3-C4 60°; C10-C11-O13-C14 168°; C11-O13-C14-F15 -88° | 1.49

CC[C@H]1Cc2nc[nH]c2C[C@@](Cl)(OC(F)(F)F)N1:

- 1: C1-C2-C3-C4 173°; C10-C11-O13-C14 -160°; C11-O13-C14-F15 -156° | 0.00
- 2: C1-C2-C3-C4 64°; C10-C11-O13-C14 -37°; C11-O13-C14-F15 75° | 0.08
- 3: C1-C2-C3-C4 64°; C10-C11-O13-C14 -159°; C11-O13-C14-F15 -37° | 0.34
- 4: C1-C2-C3-C4 172°; C10-C11-O13-C14 -79°; C11-O13-C14-F15 40° | 0.41
- 5: C1-C2-C3-C4 -60°; C10-C11-O13-C14 42°; C11-O13-C14-F15 -76° | 1.30

N#C/C=N/C(=O)CO:

- 1: C3-N4-C5-O6 44°; N4-C5-C7-O8 176°; C5-C7-O8-H12 11°; hydrogen bond O8-H···O6 2.12 Å | 0.00
- 2: C3-N4-C5-O6 -47°; N4-C5-C7-O8 -30°; C5-C7-O8-H12 61° | 1.95
- 3: C3-N4-C5-O6 -1°; N4-C5-C7-O8 -180°; C5-C7-O8-H12 179° | 4.35

C=C(C)CN(C)/C=C/C1CC1:

- 1: C1-C2-C4-N5 120°; C2-C4-N5-C6 -60°; C4-N5-C7-C8 -152°; C7-C8-C9-C10 -34° | 0.00
- 2: C1-C2-C4-N5 -119°; C2-C4-N5-C6 59°; C4-N5-C7-C8 152°; C7-C8-C9-C10 -100° | 0.20
- 3: C1-C2-C4-N5 -9°; C2-C4-N5-C6 -74°; C4-N5-C7-C8 -157°; C7-C8-C9-C10 30° | 0.83
- 4: C1-C2-C4-N5 143°; C2-C4-N5-C6 151°; C4-N5-C7-C8 8°; C7-C8-C9-C10 -28° | 1.59
- 5: C1-C2-C4-N5 119°; C2-C4-N5-C6 -59°; C4-N5-C7-C8 -151°; C7-C8-C9-C10 29° | 1.81

C=C(C)CN(C)/C=C\C1CC1:

- 1: C1-C2-C4-N5 -123°; C2-C4-N5-C6 69°; C4-N5-C7-C8 67°; C7-C8-C9-C10 -125° | 0.00
- 2: C1-C2-C4-N5 -7°; C2-C4-N5-C6 -87°; C4-N5-C7-C8 -53°; C7-C8-C9-C10 -162° | 0.14
- 3: C1-C2-C4-N5 119°; C2-C4-N5-C6 -63°; C4-N5-C7-C8 -150°; C7-C8-C9-C10 166° | 0.82
- 4: C1-C2-C4-N5 -125°; C2-C4-N5-C6 66°; C4-N5-C7-C8 -157°; C7-C8-C9-C10 82° | 1.48
- 5: C1-C2-C4-N5 -14°; C2-C4-N5-C6 -78°; C4-N5-C7-C8 -165°; C7-C8-C9-C10 -127° | 1.62

CCc1cc(C(C)C)cnn1:

- 1: C1-C2-C3-C4 94°; C4-C5-C6-C7 64° | 0.00
- 2: C1-C2-C3-C4 -85°; C4-C5-C6-C7 62° | 0.02
- 3: C1-C2-C3-C4 -85°; C4-C5-C6-C7 -118° | 0.10
- 4: C1-C2-C3-C4 96°; C4-C5-C6-C7 -114° | 0.12